Conformers of F[C@@H](Cc1ccccc1)c1ccncc1, computed (gas phase, atoms numbered as in the SMILES, hydrogens last, ±0.4 kJ/mol)

conformer  shape                                                   relative energy (kJ/mol)
1          F1-C2-C3-C4 -175°; C2-C3-C4-C5 79°; F1-C2-C10-C11 -30°  0.0
2          F1-C2-C3-C4 65°; C2-C3-C4-C5 97°; F1-C2-C10-C11 158°    1.1
3          F1-C2-C3-C4 -63°; C2-C3-C4-C5 -91°; F1-C2-C10-C11 157°  4.3